Isomers (calculated, gas phase, 298.15 K):

C4H8N2O2S2 (±0.02 eV):

| isomer | enthalpy above the lowest of these (eV) |
| --- | --- |
| C=CNC(=S)NS(C)(=O)=O | 1.804 |
| CSCS(=O)(=O)NCC#N | 2.060 |
| NC(=O)CSSCC(N)=O | 0.000 |

C15H19N3O5S (±0.015 eV):

| isomer | enthalpy above the lowest of these (eV) |
| --- | --- |
| CC(=O)N(/C=N/O)[C@]1(O)C[C@H](C(N)=O)S[C@@H]1COc1ccccc1 | 0.000 |
| CC(=O)N(/C=N/O)[C@]1(O)C[C@H](C(N)=O)S[C@H]1COc1ccccc1 | 0.093 |
| CC(=O)N(/C=N/O)[C@]1(O)C[C@@H](C(N)=O)S[C@@H]1COc1ccccc1 | 0.088 |
| CC(=O)N(/C=N\O)[C@]1(O)C[C@H](C(N)=O)S[C@@H]1COc1ccccc1 | 0.048 |

C9H9F3O (±0.01 eV):

| isomer | enthalpy above the lowest of these (eV) |
| --- | --- |
| C#C[C@H]1CCC(=O)[C@@H](C(F)(F)F)C1 | 0.000 |
| C#C[C@H]1CCC(=O)[C@H](C(F)(F)F)C1 | 0.015 |

C13H24N4O4S2 (±0.014 eV):

| isomer | enthalpy above the lowest of these (eV) |
| --- | --- |
| CN[C@H]1CC[C@]2(NS(=O)(=O)[C@@H]3C[C@H]([N+](=O)[O-])CCCS3)C[C@H]2N1 | 1.595 |
| CN[C@H]1CC[C@]2(NS(=O)(=O)[C@H]3C[C@@H]([N+](=O)[O-])CCCS3)C[C@@H]2N1 | 0.000 |
| CN[C@H]1CC[C@@]2(NS(=O)(=O)[C@H]3C[C@H]([N+](=O)[O-])CCCS3)C[C@H]2N1 | 0.036 |
| CN[C@H]1CC[C@]2(NS(=O)(=O)[C@H]3C[C@@H]([N+](=O)[O-])CCCS3)C[C@H]2N1 | 1.336 |

C6H11N3O (±0.009 eV):

| isomer | enthalpy above the lowest of these (eV) |
| --- | --- |
| N#C[C@H]1CCO[C@@H](NN)C1 | 0.008 |
| N#C[C@H]1CCO[C@H](NN)C1 | 0.000 |

C18H35N3O3 (±0.04 eV):

| isomer | enthalpy above the lowest of these (eV) |
| --- | --- |
| CO[C@H]1CC[C@@H]2CCCN[C@@](OC)([C@H](O)[C@H]3CCCN3)[C@H]2CNC1 | 0.758 |
| CC[C@H](N)[C@H]1C[C@@H](CCN2CCCC[C@@H](OC)C2)N[C@H]1C(=O)CO | 0.000 |

C16H20FN3O2 (±0.014 eV):

| isomer | enthalpy above the lowest of these (eV) |
| --- | --- |
| CC(=O)[C@H]1C[C@H](C)[C@H]2C[C@@H](F)c3c(/C=N/O)cnnc3[C@H]2C1 | 0.095 |
| CC(=O)[C@H]1C[C@H](C)[C@H]2C[C@@H](F)c3c(/C=N/O)cnnc3[C@@H]2C1 | 0.006 |
| CC(=O)[C@H]1C[C@H](C)[C@@H]2C[C@H](F)c3c(/C=N/O)cnnc3[C@@H]2C1 | 0.054 |
| CC(=O)[C@H]1C[C@H](C)[C@H]2C[C@H](F)c3c(/C=N/O)cnnc3[C@H]2C1 | 0.000 |

C12H12F2N6O2 (±0.04 eV):

| isomer | enthalpy above the lowest of these (eV) |
| --- | --- |
| ONC(F)(F)[C@H]1COc2c(CNc3cnccn3)ncnc21 | 0.613 |
| Cc1ccnc2c(C(F)(F)N(N)C(=O)N[C@H]3CO3)ncnc12 | 0.000 |